## Conformers, computed (gas phase, atoms numbered as in the SMILES, hydrogens last, ±0.4 kJ/mol)

### C=C[C@H](OC(=O)CCC(C)=O)S(C)(=O)=O

conformer,shape,relative energy (kJ/mol)
1,C1-C2-C3-O4 -1°; C2-C3-O4-C5 140°; C3-O4-C5-O6 -14°; O4-C5-C7-C8 -98°; C5-C7-C8-C9 80°,0.0
2,C1-C2-C3-O4 -3°; C2-C3-O4-C5 137°; C3-O4-C5-O6 1°; O4-C5-C7-C8 -33°; C5-C7-C8-C9 75°,7.5
3,C1-C2-C3-O4 -136°; C2-C3-O4-C5 140°; C3-O4-C5-O6 5°; O4-C5-C7-C8 159°; C5-C7-C8-C9 -64°,12.5
4,C1-C2-C3-O4 -5°; C2-C3-O4-C5 138°; C3-O4-C5-O6 1°; O4-C5-C7-C8 24°; C5-C7-C8-C9 62°,14.9

### C=C[C@H](OC(=O)CCC(C)=O)[S@](C)=O

conformer,shape,relative energy (kJ/mol)
1,C1-C2-C3-O4 2°; C2-C3-O4-C5 129°; C3-O4-C5-O6 0°; O4-C5-C7-C8 -26°; C5-C7-C8-C9 -60°,0.0
2,C1-C2-C3-O4 -127°; C2-C3-O4-C5 133°; C3-O4-C5-O6 1°; O4-C5-C7-C8 -163°; C5-C7-C8-C9 64°,3.1
3,C1-C2-C3-O4 -127°; C2-C3-O4-C5 135°; C3-O4-C5-O6 4°; O4-C5-C7-C8 167°; C5-C7-C8-C9 -65°,9.3
4,C1-C2-C3-O4 -139°; C2-C3-O4-C5 154°; C3-O4-C5-O6 -15°; O4-C5-C7-C8 -168°; C5-C7-C8-C9 -174°,11.4

### C=C[C@H](OC(=O)CCC(C)=O)[S@@](C)=O

conformer,shape,relative energy (kJ/mol)
1,C1-C2-C3-O4 -2°; C2-C3-O4-C5 143°; C3-O4-C5-O6 -16°; O4-C5-C7-C8 -95°; C5-C7-C8-C9 84°,0.0
2,C1-C2-C3-O4 -152°; C2-C3-O4-C5 144°; C3-O4-C5-O6 -14°; O4-C5-C7-C8 166°; C5-C7-C8-C9 -66°,8.2
3,C1-C2-C3-O4 -130°; C2-C3-O4-C5 154°; C3-O4-C5-O6 -6°; O4-C5-C7-C8 -44°; C5-C7-C8-C9 79°,10.8
4,C1-C2-C3-O4 -126°; C2-C3-O4-C5 150°; C3-O4-C5-O6 0°; O4-C5-C7-C8 -2°; C5-C7-C8-C9 68°,13.8

### C=C[C@H](OC(=O)CCC(C)=O)c1ccc(F)cc1

conformer,shape,relative energy (kJ/mol)
1,C1-C2-C3-O4 -122°; C2-C3-O4-C5 157°; C3-O4-C5-O6 0°; O4-C5-C7-C8 -155°; C5-C7-C8-C9 65°,0.0
2,C1-C2-C3-O4 0°; C2-C3-O4-C5 166°; C3-O4-C5-O6 -5°; O4-C5-C7-C8 -152°; C5-C7-C8-C9 64°,2.1
3,C1-C2-C3-O4 -115°; C2-C3-O4-C5 87°; C3-O4-C5-O6 2°; O4-C5-C7-C8 -162°; C5-C7-C8-C9 65°,4.8
4,C1-C2-C3-O4 133°; C2-C3-O4-C5 157°; C3-O4-C5-O6 -4°; O4-C5-C7-C8 177°; C5-C7-C8-C9 179°,6.6
5,C1-C2-C3-O4 -123°; C2-C3-O4-C5 159°; C3-O4-C5-O6 -5°; O4-C5-C7-C8 -91°; C5-C7-C8-C9 -180°,11.0

### C=C[C@H](OC(=O)CCC(C)=O)c1ccc(N)cc1

conformer,shape,relative energy (kJ/mol)
1,C1-C2-C3-O4 -1°; C2-C3-O4-C5 152°; C3-O4-C5-O6 -3°; O4-C5-C7-C8 167°; C5-C7-C8-C9 -66°,0.0
2,C1-C2-C3-O4 -122°; C2-C3-O4-C5 157°; C3-O4-C5-O6 -2°; O4-C5-C7-C8 169°; C5-C7-C8-C9 -67°,3.4
3,C1-C2-C3-O4 -121°; C2-C3-O4-C5 158°; C3-O4-C5-O6 -4°; O4-C5-C7-C8 177°; C5-C7-C8-C9 67°,3.6
4,C1-C2-C3-O4 1°; C2-C3-O4-C5 155°; C3-O4-C5-O6 -4°; O4-C5-C7-C8 174°; C5-C7-C8-C9 177°,4.4
5,C1-C2-C3-O4 1°; C2-C3-O4-C5 155°; C3-O4-C5-O6 -4°; O4-C5-C7-C8 180°; C5-C7-C8-C9 180°,4.5

### C=C[C@H](OC(=O)CCC)[N+](=O)[O-]

conformer,shape,relative energy (kJ/mol)
1,C1-C2-C3-O4 -3°; C2-C3-O4-C5 169°; C3-O4-C5-O6 -4°; O4-C5-C7-C8 -163°; C5-C7-C8-C9 69°,0.0
2,C1-C2-C3-O4 -2°; C2-C3-O4-C5 167°; C3-O4-C5-O6 -3°; O4-C5-C7-C8 -72°; C5-C7-C8-C9 -64°,0.1
3,C1-C2-C3-O4 -1°; C2-C3-O4-C5 168°; C3-O4-C5-O6 -4°; O4-C5-C7-C8 180°; C5-C7-C8-C9 -180°,0.4
4,C1-C2-C3-O4 -2°; C2-C3-O4-C5 167°; C3-O4-C5-O6 -5°; O4-C5-C7-C8 -81°; C5-C7-C8-C9 -179°,1.5